**Vibrations (computed, gas phase, harmonic)**

O=C(O)CSCOc1ccccc1, C9H10O3S:

Harmonic vibrations (cm^-1): 19, 36, 42, 62, 106, 155, 224, 240, 305, 362, 406, 420, 489, 505, 518, 572, 623, 625, 653, 701, 718, 763, 790, 798, 830, 888, 899, 901, 977, 992, 997, 1015, 1044, 1068, 1106, 1147, 1171, 1195, 1211, 1243, 1274, 1292, 1329, 1353, 1360, 1382, 1442, 1489, 1501, 1532, 1639, 1651, 1823, 3064, 3067, 3128, 3161, 3185, 3192, 3204, 3212, 3225, 3771
Zero-point energy: 467 kJ/mol
Entropy at 298.15 K (vibrations below 60 cm^-1 counted as 60): 468.5 J/(mol K)
Rotational constants (GHz): 1.759, 0.326, 0.305

Oc1ccc(O)o1, C4H4O3:

Harmonic vibrations (cm^-1): 101, 199, 227, 305, 358, 516, 605, 642, 656, 724, 774, 809, 988, 992, 1018, 1183, 1214, 1281, 1295, 1307, 1420, 1702, 1711, 3279, 3289, 3820, 3830
Zero-point energy: 205 kJ/mol
Entropy at 298.15 K (vibrations below 60 cm^-1 counted as 60): 327.6 J/(mol K)
Rotational constants (GHz): 6.634, 2.255, 1.690

CO/C(O)=C/C(=O)C[SiH3], C5H10O3Si:

Harmonic vibrations (cm^-1): 27, 77, 110, 123, 182, 204, 214, 248, 309, 391, 501, 524, 558, 577, 630, 711, 712, 757, 824, 869, 936, 956, 964, 968, 986, 1024, 1092, 1128, 1170, 1186, 1207, 1234, 1330, 1390, 1450, 1477, 1509, 1512, 1524, 1650, 1679, 2254, 2258, 2277, 2832, 3048, 3060, 3126, 3126, 3179, 3259
Zero-point energy: 379 kJ/mol
Entropy at 298.15 K (vibrations below 60 cm^-1 counted as 60): 423.2 J/(mol K)
Rotational constants (GHz): 2.444, 0.702, 0.595